Acidities, calculated (gas phase, 298.15 K, machine-learned potential, ±0.02 eV):

**O=C(Nc1nnns1)NC1CCCC1**

ion formed: atom; deprotonation enthalpy (eV)
O=C([N-]c1nnns1)NC1CCCC1: N; 14.132
O=C([N-]C1CCCC1)Nc1nnns1: N; 14.422

**NC(=O)C1OC1CF**

[NH-]C(=O)C1OC1CF: N; 15.210
NC(=O)[C-]1OC1CF: C; 16.254

**CC(=O)C1(NC(=O)c2ccccc2)OC1C(=O)CN(C)CB(O)O**

CC(=O)C1([N-]C(=O)c2ccccc2)OC1C(=O)CN(C)CB(O)O: N; 14.195
CC(=O)C1(NC(=O)c2ccccc2)OC1C(=O)CN(C)CB([O-])O: O; 14.352
[CH2-]C(=O)C1(NC(=O)c2ccccc2)OC1C(=O)CN(C)CB(O)O: C; 14.804
CC(=O)C1(NC(=O)c2ccccc2)OC1C(=O)[CH-]N(C)CB(O)O: C; 14.846
CC(=O)C1(NC(=O)c2ccccc2)O[C-]1C(=O)CN(C)CB(O)O: C; 15.341

**C[N+]([O-])=Cc1ccc(N)cc1**

C[N+]([O-])=Cc1ccc([NH-])cc1: N; 15.405

**c1ccc(Cc2ccn[nH]2)cc1**

c1ccc(Cc2ccn[n-]2)cc1: N; 15.202

**OB(O)c1ccc(S)cc1**

OB(O)c1ccc([S-])cc1: S; 14.493
[O-]B(O)c1ccc(S)cc1: O; 15.162

**CC(=O)Nc1ccc(-c2ccccc2)nn1**

CC(=O)[N-]c1ccc(-c2ccccc2)nn1: N; 14.891
[CH2-]C(=O)Nc1ccc(-c2ccccc2)nn1: C; 15.544